Relaxed molecules: calculated positions (Å); atoms in the order of the SMILES, hydrogens last

21
C5H11NO3S
C 0.805 -1.198 -1.206
N -0.138 -0.729 -0.196
C -1.509 -0.519 -0.566
S -1.796 0.985 -1.561
C -1.168 2.167 -0.373
O -0.814 0.940 -2.675
C 0.242 -0.425 1.069
O -0.530 0.022 1.910
C 1.696 -0.659 1.445
O 1.916 -0.234 2.756
H 1.490 -1.925 -0.775
H 1.359 -0.375 -1.651
H 0.241 -1.678 -1.999
H -1.852 -1.334 -1.204
H -2.126 -0.450 0.328
H -1.273 3.146 -0.832
H -0.117 1.953 -0.187
H -1.743 2.105 0.548
H 1.924 -1.724 1.341
H 2.343 -0.115 0.753
H 1.047 0.048 3.079

SMILES: CN(C[S@@](C)=O)C(=O)CO

17
C5H8FNOS
C 1.654 1.741 1.498
S 0.068 1.621 0.668
O 0.188 2.352 -0.617
C 0.232 -0.126 0.227
C -0.901 -0.511 -0.723
C -2.185 -0.557 -0.014
N -3.188 -0.600 0.559
C -0.615 -1.836 -1.409
F -0.399 -2.817 -0.460
H 1.774 2.779 1.797
H 2.440 1.459 0.800
H 1.651 1.097 2.377
H 0.223 -0.735 1.130
H 1.190 -0.231 -0.287
H -0.970 0.257 -1.500
H -1.452 -2.145 -2.032
H 0.288 -1.747 -2.013

SMILES: C[S@@](=O)C[C@H](C#N)CF

21
C6H11BO3
C 0.331 -2.516 1.092
C 0.417 -1.342 0.137
C 1.626 -0.418 0.280
C 1.176 0.891 -0.382
C -0.289 1.034 0.047
B -1.283 1.893 -0.839
O -2.612 1.629 -0.862
O -0.776 2.919 -1.574
C -0.761 -0.390 0.249
O -1.911 -0.722 0.462
H 0.389 -2.171 2.124
H -0.613 -3.043 0.966
H 1.148 -3.216 0.923
H 0.382 -1.707 -0.897
H 2.531 -0.833 -0.162
H 1.822 -0.246 1.342
H 1.782 1.746 -0.092
H 1.240 0.802 -1.468
H -0.329 1.478 1.052
H -2.808 0.838 -0.338
H -1.465 3.375 -2.061

SMILES: C[C@@H]1CC[C@@H](B(O)O)C1=O